Conformers (calculated, isolated molecules, atoms numbered as in the SMILES, hydrogens last, ±0.4 kJ/mol):

CC(=O)NCOC(=O)NCC(=O)O:

| conformer | shape | relative energy (kJ/mol) |
| --- | --- | --- |
| 1 | C1-C2-N4-C5 174°; C2-N4-C5-O6 -92°; N4-C5-O6-C7 -69°; C5-O6-C7-O8 2°; O6-C7-N9-C10 179° | 0.0 |
| 2 | C1-C2-N4-C5 174°; C2-N4-C5-O6 -88°; N4-C5-O6-C7 -68°; C5-O6-C7-O8 1°; O6-C7-N9-C10 4° | 4.4 |
| 3 | C1-C2-N4-C5 174°; C2-N4-C5-O6 -92°; N4-C5-O6-C7 -69°; C5-O6-C7-O8 1°; O6-C7-N9-C10 -179° | 10.3 |
| 4 | C1-C2-N4-C5 -175°; C2-N4-C5-O6 87°; N4-C5-O6-C7 179°; C5-O6-C7-O8 -2°; O6-C7-N9-C10 -177° | 14.0 |
| 5 | C1-C2-N4-C5 173°; C2-N4-C5-O6 -88°; N4-C5-O6-C7 -68°; C5-O6-C7-O8 -1°; O6-C7-N9-C10 168° | 16.9 |

O=C(Cc1cccs1)Oc1ccccc1:

| conformer | shape | relative energy (kJ/mol) |
| --- | --- | --- |
| 1 | O1-C2-C3-C4 101°; C2-C3-C4-C5 -97°; O1-C2-O9-C10 -4°; C2-O9-C10-C11 62° | 0.0 |
| 2 | O1-C2-C3-C4 -104°; C2-C3-C4-C5 85°; O1-C2-O9-C10 6°; C2-O9-C10-C11 -124° | 0.4 |
| 3 | O1-C2-C3-C4 -105°; C2-C3-C4-C5 -104°; O1-C2-O9-C10 4°; C2-O9-C10-C11 -73° | 0.9 |
| 4 | O1-C2-C3-C4 22°; C2-C3-C4-C5 -90°; O1-C2-O9-C10 2°; C2-O9-C10-C11 123° | 2.9 |
| 5 | O1-C2-C3-C4 17°; C2-C3-C4-C5 -89°; O1-C2-O9-C10 2°; C2-O9-C10-C11 -106° | 3.4 |

C=C(C)c1cccc(Oc2ccccc2)c1:

| conformer | shape | relative energy (kJ/mol) |
| --- | --- | --- |
| 1 | C1-C2-C4-C5 -153°; C7-C8-O9-C10 147°; C8-O9-C10-C11 -45° | 0.0 |
| 2 | C1-C2-C4-C5 -28°; C7-C8-O9-C10 -147°; C8-O9-C10-C11 -139° | 0.2 |
| 3 | C1-C2-C4-C5 -28°; C7-C8-O9-C10 44°; C8-O9-C10-C11 -147° | 0.9 |
| 4 | C1-C2-C4-C5 -25°; C7-C8-O9-C10 -111°; C8-O9-C10-C11 -168° | 1.1 |
| 5 | C1-C2-C4-C5 -154°; C7-C8-O9-C10 -81°; C8-O9-C10-C11 -5° | 1.6 |

CCOC[C@H](C)c1cc[nH]n1:

| conformer | shape | relative energy (kJ/mol) |
| --- | --- | --- |
| 1 | C1-C2-O3-C4 -179°; C2-O3-C4-C5 177°; O3-C4-C5-C6 59°; C4-C5-C7-C8 64° | 0.0 |
| 2 | C1-C2-O3-C4 178°; C2-O3-C4-C5 178°; O3-C4-C5-C6 -63°; C4-C5-C7-C8 -129° | 0.4 |
| 3 | C1-C2-O3-C4 179°; C2-O3-C4-C5 -178°; O3-C4-C5-C6 -171°; C4-C5-C7-C8 -66° | 1.0 |
| 4 | C1-C2-O3-C4 -179°; C2-O3-C4-C5 -174°; O3-C4-C5-C6 -173°; C4-C5-C7-C8 -94° | 1.7 |
| 5 | C1-C2-O3-C4 -171°; C2-O3-C4-C5 -71°; O3-C4-C5-C6 -55°; C4-C5-C7-C8 72° | 3.0 |